## Conformers, computed (isolated molecules, atoms numbered as in the SMILES, hydrogens last, from a machine-learned potential, ±0.4 kJ/mol)

### NC(=O)N1[C@H]2CN[C@H](OC3(F)CCCCC3)C[C@H]2C[C@H]1[N+](=O)[O-]

{"conformer": "1", "shape": "H24-N1-C2-O3 -137°; N1-C2-N4-C5 -176°; N7-C8-O9-C10 91°; C8-O9-C10-F11 -49°; C19-C20-N21-O22 -34°; hydrogen bond N1-H···O23 2.15 Å", "energy_above_the_lowest_kj_per_mol": 0.00}
{"conformer": "2", "shape": "H24-N1-C2-O3 14°; N1-C2-N4-C5 -3°; N7-C8-O9-C10 84°; C8-O9-C10-F11 -56°; C19-C20-N21-O22 -53°", "energy_above_the_lowest_kj_per_mol": 7.31}
{"conformer": "3", "shape": "H24-N1-C2-O3 -153°; N1-C2-N4-C5 168°; N7-C8-O9-C10 106°; C8-O9-C10-F11 62°; C19-C20-N21-O22 -150°; N4 on C5 equatorial; O9 on C8 equatorial; C19 on C18 axial; O9 on C10 equatorial; F11 on C10 axial; hydrogen bond N1-H···O22 2.06 Å", "energy_above_the_lowest_kj_per_mol": 8.56}
{"conformer": "4", "shape": "H24-N1-C2-O3 -158°; N1-C2-N4-C5 -1°; N7-C8-O9-C10 105°; C8-O9-C10-F11 62°; C19-C20-N21-O22 90°; N4 on C5 equatorial; O9 on C8 equatorial; C19 on C18 axial; O9 on C10 equatorial; F11 on C10 axial", "energy_above_the_lowest_kj_per_mol": 11.00}
{"conformer": "5", "shape": "H24-N1-C2-O3 -15°; N1-C2-N4-C5 -1°; N7-C8-O9-C10 172°; C8-O9-C10-F11 77°; C19-C20-N21-O22 -87°; N4 on C5 equatorial; O9 on C8 equatorial; C19 on C18 axial; O9 on C10 equatorial; F11 on C10 axial", "energy_above_the_lowest_kj_per_mol": 17.35}

### NC(=O)N1[C@H]2CN[C@@H](OC3(F)CCCCC3)C[C@H]2C[C@H]1[N+](=O)[O-]

{"conformer": "1", "shape": "H24-N1-C2-O3 -139°; N1-C2-N4-C5 -179°; N7-C8-O9-C10 -98°; C8-O9-C10-F11 -63°; C19-C20-N21-O22 142°; hydrogen bond N1-H···O22 2.20 Å", "energy_above_the_lowest_kj_per_mol": 0.00}
{"conformer": "2", "shape": "H24-N1-C2-O3 15°; N1-C2-N4-C5 -5°; N7-C8-O9-C10 -88°; C8-O9-C10-F11 53°; C19-C20-N21-O22 114°", "energy_above_the_lowest_kj_per_mol": 3.84}
{"conformer": "3", "shape": "H24-N1-C2-O3 -155°; N1-C2-N4-C5 2°; N7-C8-O9-C10 -76°; C8-O9-C10-F11 67°; C19-C20-N21-O22 -70°", "energy_above_the_lowest_kj_per_mol": 5.10}
{"conformer": "4", "shape": "H24-N1-C2-O3 157°; N1-C2-N4-C5 -3°; N7-C8-O9-C10 -98°; C8-O9-C10-F11 -63°; C19-C20-N21-O22 112°", "energy_above_the_lowest_kj_per_mol": 7.40}
{"conformer": "5", "shape": "H24-N1-C2-O3 -9°; N1-C2-N4-C5 179°; N7-C8-O9-C10 -97°; C8-O9-C10-F11 -68°; C19-C20-N21-O22 -46°; hydrogen bond N1-H···O23 2.17 Å", "energy_above_the_lowest_kj_per_mol": 17.56}

### NC(=O)N1[C@H]2[C@H](C(F)F)[C@H](O)OC[C@H]21

{"conformer": "1", "shape": "H15-N1-C2-O3 -177°; N1-C2-N4-C5 -144°; C5-C6-C7-F8 62°; C6-C10-O11-H21 172°", "energy_above_the_lowest_kj_per_mol": 0.00}
{"conformer": "2", "shape": "H15-N1-C2-O3 179°; N1-C2-N4-C5 -145°; C5-C6-C7-F8 61°; C6-C10-O11-H21 -45°", "energy_above_the_lowest_kj_per_mol": 8.17}
{"conformer": "3", "shape": "H15-N1-C2-O3 12°; N1-C2-N4-C5 -77°; C5-C6-C7-F8 -43°; C6-C10-O11-H21 176°", "energy_above_the_lowest_kj_per_mol": 8.96}
{"conformer": "4", "shape": "H15-N1-C2-O3 -12°; N1-C2-N4-C5 157°; C5-C6-C7-F8 -173°; C6-C10-O11-H21 169°", "energy_above_the_lowest_kj_per_mol": 11.18}
{"conformer": "5", "shape": "H15-N1-C2-O3 -2°; N1-C2-N4-C5 -152°; C5-C6-C7-F8 -49°; C6-C10-O11-H21 -21°", "energy_above_the_lowest_kj_per_mol": 12.33}

### NC(=O)N1C[C@H](CCn2ccnc2)C[C@H]2N[C@@H]3NCNC[C@@]321

{"conformer": "1", "shape": "H23-N1-C2-O3 12°; N1-C2-N4-C5 178°; C5-C6-C7-C8 151°; C6-C7-C8-N9 59°; C7-C8-N9-C10 73°; hydrogen bond N1-H···N20 2.09 Å", "energy_above_the_lowest_kj_per_mol": 0.00}
{"conformer": "2", "shape": "H23-N1-C2-O3 -10°; N1-C2-N4-C5 -158°; C5-C6-C7-C8 67°; C6-C7-C8-N9 179°; C7-C8-N9-C10 -69°; hydrogen bond N1-H···N18 2.09 Å", "energy_above_the_lowest_kj_per_mol": 5.84}
{"conformer": "3", "shape": "H23-N1-C2-O3 12°; N1-C2-N4-C5 -20°; C5-C6-C7-C8 172°; C6-C7-C8-N9 -57°; C7-C8-N9-C10 -66°", "energy_above_the_lowest_kj_per_mol": 9.83}
{"conformer": "4", "shape": "H23-N1-C2-O3 154°; N1-C2-N4-C5 177°; C5-C6-C7-C8 -58°; C6-C7-C8-N9 -178°; C7-C8-N9-C10 75°; hydrogen bond N1-H···N20 2.08 Å", "energy_above_the_lowest_kj_per_mol": 10.12}
{"conformer": "5", "shape": "H23-N1-C2-O3 -11°; N1-C2-N4-C5 -3°; C5-C6-C7-C8 174°; C6-C7-C8-N9 -55°; C7-C8-N9-C10 -65°", "energy_above_the_lowest_kj_per_mol": 11.34}